Computed enthalpies of isomers (isolated molecules, 298.15 K)

C13H19BrF4O2S2 (±1.3 kJ/mol)

isomer: relative enthalpy (kJ/mol)
C[C@](Br)(O[C@@H]1CCS1)[C@@]1(CCOC(F)F)CSC[C@H]1C(F)F: 8
C[C@](Br)(O[C@H]1CCS1)[C@@]1(CCOC(F)F)CSC[C@@H]1C(F)F: 5
C[C@](Br)(O[C@H]1CCS1)[C@@]1(CCOC(F)F)CSC[C@H]1C(F)F: 0
C[C@](Br)(O[C@H]1CCS1)[C@]1(CCOC(F)F)CSC[C@H]1C(F)F: 0

C8H8ClN (±0.8 kJ/mol)

Nc1ccc(/C=C\Cl)cc1: 3
Nc1ccc(/C=C/Cl)cc1: 0

C14H19N3O6 (±1.4 kJ/mol)

COC(=O)CO[C@H](COC(=O)[C@H]1CC[C@H]1C(C)=O)c1ncn[nH]1: 18
COC(=O)CO[C@H](COC(=O)[C@H]1CC[C@@H]1C(C)=O)c1ncn[nH]1: 10
COC(=O)CO[C@H](COC(=O)[C@@H]1CC[C@H]1C(C)=O)c1ncn[nH]1: 4
COC(=O)CO[C@H](COC(=O)[C@@H]1CC[C@@H]1C(C)=O)c1ncn[nH]1: 0

C14H13NO2 (±1.1 kJ/mol)

N#Cc1ccc([C@H]2COC(=O)[C@H]2C2CC2)cc1: 2
N#Cc1ccc([C@H]2COC(=O)[C@@H]2C2CC2)cc1: 0

C10H18OS (±2 kJ/mol)

CC[C@]1(SC)C[C@H]2[C@@H](OC)C[C@H]21: 198
C1CC[C@H]2CCCOS[C@H]2CC1: 82
C[C@H]1CCC[C@]2(S)C[C@H](CO)[C@H]12: 67
C1CSC[C@H]2CCOCC[C@H]2C1: 58
C1CCC(SC[C@H]2CCCO2)C1: 49
C1CC[C@H]2CSCOCC[C@@H]2C1: 40
OCC[C@H]1CSC[C@H]2CCC[C@H]12: 2
CO[C@H]1C[C@@H]2CCCC[C@H]2CS1: 0

C6H11NO3 (±0.8 kJ/mol)

COC(=O)/C=C\N(C)CO: 7
COC(=O)/C=C/N(C)CO: 0

C6H15OPS (±1.7 kJ/mol)

CP(C)CCC[S@](C)=O: 205
CSC[C@H](C)P(C)(C)=O: 0

C7H9NOS (±1.9 kJ/mol)

CSc1onc2c1CCC2: 178
ONCSc1ccccc1: 178
CO/C=C(\C)c1cncs1: 114
c1nsc2c1OCCCC2: 67
COc1c(N)cccc1S: 43
c1nc2c(o1)CCSCC2: 36
Cc1csnc1CCC=O: 36
NCc1cc(S)ccc1O: 0